A relaxed molecule: calculated positions (Å); atoms in the order of the SMILES, hydrogens last

atom x y z
C1 -3.812 -0.988 3.222
O2 -3.679 -0.180 2.070
C3 -2.419 0.011 1.595
C4 -2.312 0.833 0.472
C5 -1.072 1.087 -0.084
C6 0.096 0.534 0.457
C7 1.430 0.790 -0.187
C8 1.608 0.019 -1.494
C9 1.673 -1.478 -1.273
O10 1.846 -2.167 -2.492
O11 2.830 0.360 -2.135
C12 2.760 1.552 -2.885
C13 -0.031 -0.277 1.575
C14 -1.273 -0.546 2.153
H15 -3.271 -0.561 4.067
H16 -3.453 -2.003 3.037
H17 -4.873 -1.016 3.447
H18 -3.213 1.261 0.057
H19 -1.004 1.731 -0.953
H20 2.240 0.511 0.490
H21 1.538 1.856 -0.392
H22 0.774 0.237 -2.174
H23 2.496 -1.693 -0.580
H24 0.746 -1.831 -0.829
H25 2.584 -1.737 -2.933
H26 2.541 2.418 -2.256
H27 1.993 1.479 -3.661
H28 3.731 1.695 -3.351
H29 0.854 -0.717 2.016
H30 -1.326 -1.180 3.024

Bonds of each atom but hydrogen, with their lengths:
C1: O2 1.413, H15 1.090, H16 1.092, H17 1.085
O2: C1 1.413, C3 1.360
C3: O2 1.360, C4 1.396, C14 1.391
C4: C3 1.396, C5 1.382, H18 1.080
C5: C4 1.382, C6 1.401, H19 1.084
C6: C5 1.401, C7 1.503, C13 1.387
C7: C6 1.503, C8 1.528, H20 1.092, H21 1.091
C8: C7 1.528, C9 1.515, O11 1.421, H22 1.098
C9: C8 1.515, O10 1.411, H23 1.097, H24 1.087
O10: C9 1.411, H25 0.961
O11: C8 1.421, C12 1.410
C12: O11 1.410, H26 1.093, H27 1.094, H28 1.086
C13: C6 1.387, C14 1.396, H29 1.082
C14: C3 1.391, C13 1.396, H30 1.079

Aromatic bonds: C3:C4, C3:C14, C4:C5, C5:C6, C6:C13, C13:C14

C8 [C@H]: H22, C9, O11 anticlockwise seen from C7

SMILES: COc1ccc(C[C@H](CO)OC)cc1